Computed bonds broken and formed (isolated molecules, 298.15 K, bond dissociation enthalpies in kcal/mol, ±0.5 kcal/mol)

C#Cc1ccc(C(C)C)cc1 + O → C#Cc1ccc(O)cc1 + CCC; broken C-C in C#Cc1ccc(C(C)C)cc1 101.2, O-H in O 118.6; formed C-O in C#Cc1ccc(O)cc1 111.9, C-H in CCC 98.4; ΔH 219.8 - 210.3 = 9.5 kcal/mol

C#Cc1ccc(C(N)=O)cc1 + OO → NC(=O)O + C#Cc1ccc(O)cc1; broken C-C in C#Cc1ccc(C(N)=O)cc1 100.6, O-O in OO 50.1; formed C-O in NC(=O)O 109.2, C-O in C#Cc1ccc(O)cc1 111.9; ΔH 150.7 - 221.1 = -70.4 kcal/mol

C#Cc1ccc(C=O)cc1 + OO → O + C#Cc1ccc(C(=O)O)cc1; broken H-C in C#Cc1ccc(C=O)cc1 91.1, O-O in OO 50.1; formed H-O in O 118.6, C-O in C#Cc1ccc(C(=O)O)cc1 109.7; ΔH 141.2 - 228.3 = -87.1 kcal/mol

C#Cc1ccc(N(C)C)cc1 + [H][H] → C#Cc1ccc(NC)cc1 + C; broken N-C in C#Cc1ccc(N(C)C)cc1 69.3, H-H in [H][H] 104.1; formed N-H in C#Cc1ccc(NC)cc1 88.0, C-H in C 104.7; ΔH 173.4 - 192.7 = -19.3 kcal/mol

C#Cc1ccc(OC(F)(F)F)cc1 + N → C#CN + FC(F)(F)Oc1ccccc1; broken C-C in C#Cc1ccc(OC(F)(F)F)cc1 139.6, N-H in N 107.2; formed C-N in C#CN 120.8, C-H in FC(F)(F)Oc1ccccc1 113.0; ΔH 246.8 - 233.8 = 13.0 kcal/mol